Computed reaction enthalpies from bond strengths (gas phase, 298.15 K, bond dissociation enthalpies in kJ/mol, machine-learned potential, ±2 kJ/mol)

O=CC1C2CCCC12 + OO → O + O=C(O)C1C2CCCC21
Broken: H-C in O=CC1C2CCCC12 374.3, O-O in OO 209.5
Formed: H-O in O 496.4, C-O in O=C(O)C1C2CCCC21 457.7
ΔH = 583.8 - 954.1 = -370.3 kJ/mol